Proton affinities (calculated, isolated molecules, 298.15 K, machine-learned potential, ±2 kJ/mol)

**N#Cc1ccc(C2CCC2C2CCC2)cc1**

ion formed	atom	proton affinity (kJ/mol)
[NH+]#Cc1ccc(C2CCC2C2CCC2)cc1	N	833.2

**COC1COC1=O**

ion formed	atom	proton affinity (kJ/mol)
COC1COC1=[OH+]	O	790.5
C[OH+]C1COC1=O	O	736.6

**N#CCC1CC=CC(=O)C1**

ion formed	atom	proton affinity (kJ/mol)
N#CCC1CC=CC(=[OH+])C1	O	843.3
[NH+]#CCC1CC=CC(=O)C1	N	793.5

**CS(=O)(=O)C(N)C(=O)NCS**

ion formed	atom	proton affinity (kJ/mol)
CS(=O)(=O)C(N)C(=[OH+])NCS	O	884.2
CS(=O)(=O)C([NH3+])C(=O)NCS	N	880.0
CS(=O)(=O)C(N)C(=O)NC[SH2+]	S	814.1